## Conformers (calculated, gas phase, atoms numbered as in the SMILES, hydrogens last, from a machine-learned potential, ±0.1 kcal/mol)

### CP(C)/C=C\C(=O)O

conformer	shape	energy above the lowest (kcal/mol)
1	C1-P2-C4-C5 173°; C4-C5-C6-O7 -5°; C5-C6-O8-H17 -179°	0.00
2	C1-P2-C4-C5 -75°; C4-C5-C6-O7 -176°; C5-C6-O8-H17 -177°	1.97
3	C1-P2-C4-C5 130°; C4-C5-C6-O7 180°; C5-C6-O8-H17 0°	3.07
4	C1-P2-C4-C5 53°; C4-C5-C6-O7 0°; C5-C6-O8-H17 180°	5.60

### C[C@@H]1CCN(S(C)(=O)=O)C(=O)C1

conformer	shape	energy above the lowest (kcal/mol)
1	C4-N5-S6-C7 -134°	0.00
2	C4-N5-S6-C7 109°	0.07
3	C4-N5-S6-C7 125°	1.51
4	C4-N5-S6-C7 134°	1.88
5	C4-N5-S6-C7 -126°	1.88

### NC[C@@H]1CCC=C[C@@H]1Oc1ccccc1

conformer	shape	energy above the lowest (kcal/mol)
1	H16-N1-C2-C3 -165°; N1-C2-C3-C4 -177°; C7-C8-O9-C10 80°; C8-O9-C10-C11 -2°	0.00
2	H16-N1-C2-C3 -71°; N1-C2-C3-C4 -68°; C7-C8-O9-C10 76°; C8-O9-C10-C11 -179°	0.27
3	H16-N1-C2-C3 -68°; N1-C2-C3-C4 -55°; C7-C8-O9-C10 163°; C8-O9-C10-C11 176°	0.69
4	H16-N1-C2-C3 -176°; N1-C2-C3-C4 44°; C7-C8-O9-C10 77°; C8-O9-C10-C11 1°	0.83
5	H16-N1-C2-C3 -62°; N1-C2-C3-C4 -160°; C7-C8-O9-C10 158°; C8-O9-C10-C11 179°	1.09